Calculated acidities (isolated molecules, 298.15 K, ±2 kJ/mol):

NC1C=CC=CC=C1:

| ion formed | atom | deprotonation enthalpy (kJ/mol) |
| --- | --- | --- |
| [NH-]C1C=CC=CC=C1 | N | 1597 |

Nc1ccc(C2C=CC=CC=C2)cc1:

| ion formed | atom | deprotonation enthalpy (kJ/mol) |
| --- | --- | --- |
| [NH-]c1ccc(C2C=CC=CC=C2)cc1 | N | 1534 |